Bond dissociation enthalpy by substituent (computed, isolated molecules, 298.15 K, ±2 kJ/mol)

substituent	molecule	product	bond dissociation enthalpy (kJ/mol)
methylsulfonyl	CC(C)(CS(C)(=O)=O)C1CC1	[CH3] + C[C](CS(C)(=O)=O)C1CC1	336.8
carbamoyl	CC(C)(CC(N)=O)C1CC1	[CH3] + C[C](CC(N)=O)C1CC1	349.2
H	tert-butylcyclopropane, CC(C)(C)C1CC1	[CH3] + C[C](C)C1CC1	356.3
hydroxy	CC(C)(CO)C1CC1	[CH3] + C[C](CO)C1CC1	359.7
acetyl	CC(=O)CC(C)(C)C1CC1	C[C](CC(C)=O)C1CC1 + [CH3]	349.2
carboxy	CC(C)(CC(=O)O)C1CC1	[CH3] + C[C](CC(=O)O)C1CC1	354.2
methoxycarbonyl	COC(=O)CC(C)(C)C1CC1	COC(=O)C[C](C)C1CC1 + [CH3]	355.5
chloro	CC(C)(CCl)C1CC1	[CH3] + C[C](CCl)C1CC1	346.7
phenyl	CC(C)(Cc1ccccc1)C1CC1	[CH3] + C[C](Cc1ccccc1)C1CC1	355.6
formyl	CC(C)(CC=O)C1CC1	[CH3] + C[C](CC=O)C1CC1	351.5
methylthio	CSCC(C)(C)C1CC1	CSC[C](C)C1CC1 + [CH3]	344.2
amino	CC(C)(CN)C1CC1	[CH3] + C[C](CN)C1CC1	357.7
mercapto	CC(C)(CS)C1CC1	[CH3] + C[C](CS)C1CC1	347.9
cyano	CC(C)(CC#N)C1CC1	[CH3] + C[C](CC#N)C1CC1	362.8
vinyl	C=CCC(C)(C)C1CC1	C=CC[C](C)C1CC1 + [CH3]	355.6
cyclopropyl	CC(C)(CC1CC1)C1CC1	[CH3] + C[C](CC1CC1)C1CC1	354.9
fluoro	CC(C)(CF)C1CC1	[CH3] + C[C](CF)C1CC1	355.9
ethynyl	C#CCC(C)(C)C1CC1	C#CC[C](C)C1CC1 + [CH3]	361.2
trifluoromethyl	CC(C)(CC(F)(F)F)C1CC1	[CH3] + C[C](CC(F)(F)F)C1CC1	345.0
aminomethyl	CC(C)(CCN)C1CC1	[CH3] + C[C](CCN)C1CC1	351.2